Conformers (computed, gas phase, atoms numbered as in the SMILES, hydrogens last, machine-learned potential, ±0.4 kJ/mol):

N#CC/C=C\OCc1cccs1

{"conformer": "1", "shape": "C2-C3-C4-C5 126°; C4-C5-O6-C7 -143°; C5-O6-C7-C8 65°; O6-C7-C8-C9 -122°", "energy_above_the_lowest_kj_per_mol": 0.0}
{"conformer": "2", "shape": "C2-C3-C4-C5 -134°; C4-C5-O6-C7 153°; C5-O6-C7-C8 -66°; O6-C7-C8-C9 121°", "energy_above_the_lowest_kj_per_mol": 0.1}
{"conformer": "3", "shape": "C2-C3-C4-C5 120°; C4-C5-O6-C7 164°; C5-O6-C7-C8 -67°; O6-C7-C8-C9 119°", "energy_above_the_lowest_kj_per_mol": 0.6}
{"conformer": "4", "shape": "C2-C3-C4-C5 -120°; C4-C5-O6-C7 -160°; C5-O6-C7-C8 67°; O6-C7-C8-C9 -118°", "energy_above_the_lowest_kj_per_mol": 0.7}
{"conformer": "5", "shape": "C2-C3-C4-C5 -115°; C4-C5-O6-C7 159°; C5-O6-C7-C8 -64°; O6-C7-C8-C9 -53°", "energy_above_the_lowest_kj_per_mol": 3.5}

N#CCCO/C=C/C(N)=O

{"conformer": "1", "shape": "C2-C3-C4-O5 -66°; C3-C4-O5-C6 179°; C4-O5-C6-C7 0°; C6-C7-C8-N9 178°; C7-C8-N9-H17 -172°", "energy_above_the_lowest_kj_per_mol": 0.0}
{"conformer": "2", "shape": "C2-C3-C4-O5 178°; C3-C4-O5-C6 -80°; C4-O5-C6-C7 -1°; C6-C7-C8-N9 179°; C7-C8-N9-H17 -174°", "energy_above_the_lowest_kj_per_mol": 1.2}
{"conformer": "3", "shape": "C2-C3-C4-O5 -177°; C3-C4-O5-C6 -79°; C4-O5-C6-C7 171°; C6-C7-C8-N9 -179°; C7-C8-N9-H17 8°", "energy_above_the_lowest_kj_per_mol": 3.7}
{"conformer": "4", "shape": "C2-C3-C4-O5 -180°; C3-C4-O5-C6 -180°; C4-O5-C6-C7 -179°; C6-C7-C8-N9 180°; C7-C8-N9-H17 1°", "energy_above_the_lowest_kj_per_mol": 3.9}
{"conformer": "5", "shape": "C2-C3-C4-O5 85°; C3-C4-O5-C6 -91°; C4-O5-C6-C7 4°; C6-C7-C8-N9 -170°; C7-C8-N9-H17 170°", "energy_above_the_lowest_kj_per_mol": 4.9}

18
N#CCCO/C=C/C(N)=O conformer 1, 0.0 kJ/mol
N -3.4068 1.8567 -2.0794
C -2.2535 1.8204 -2.1388
C -0.7949 1.7505 -2.2264
C -0.2143 0.7308 -1.2654
O -0.4563 1.2057 0.0458
C -0.0272 0.4268 1.0525
C 0.6057 -0.7494 0.9628
C 0.9850 -1.4211 2.2266
N 1.5811 -2.6391 2.0653
O 0.8118 -0.9317 3.3277
H -0.3800 2.7337 -2.0109
H -0.5214 1.4846 -3.2467
H 0.8608 0.6350 -1.4327
H -0.6843 -0.2455 -1.4011
H -0.2455 0.8548 2.0201
H 0.8467 -1.2174 0.0200
H 1.7449 -3.1787 2.8957
H 1.5481 -3.1160 1.1852

18
N#CCCO/C=C/C(N)=O conformer 2, 1.2 kJ/mol
N -2.0088 1.0647 -3.5517
C -1.1018 0.6576 -2.9622
C 0.0426 0.1911 -2.1839
C 0.5485 1.2985 -1.2605
O 1.6294 0.8276 -0.4748
C 1.3316 0.0891 0.6091
C 0.1251 -0.2528 1.0791
C 0.0805 -1.0727 2.3120
N -1.1766 -1.3689 2.7494
O 1.0747 -1.4795 2.8859
H 0.8391 -0.1137 -2.8604
H -0.2549 -0.6812 -1.6042
H -0.2519 1.6777 -0.6246
H 0.9444 2.1232 -1.8460
H 2.2206 -0.2393 1.1283
H -0.8014 0.0364 0.6050
H -1.2581 -1.8463 3.6282
H -1.9830 -0.9116 2.3713

18
N#CCCO/C=C/C(N)=O conformer 3, 3.7 kJ/mol
N -1.6170 -3.3128 3.2952
C -0.9626 -2.6267 2.6343
C -0.1596 -1.7787 1.7567
C -0.5931 -1.9447 0.3023
O 0.2370 -1.1675 -0.5457
C -0.0697 0.1454 -0.5846
C 0.7084 1.0446 -1.1890
C 0.2627 2.4541 -1.1965
N 1.1010 3.3116 -1.8408
O -0.7617 2.8374 -0.6572
H 0.8903 -2.0496 1.8571
H -0.2702 -0.7400 2.0681
H -0.4725 -2.9766 -0.0146
H -1.6386 -1.6585 0.1769
H -0.9982 0.4557 -0.1156
H 1.6369 0.7516 -1.6581
H 1.8887 2.9845 -2.3644
H 0.8183 4.2702 -1.9239

18
N#CCCO/C=C/C(N)=O conformer 4, 3.9 kJ/mol
N 0.4969 5.0589 1.2144
C 0.6985 3.9246 1.3024
C 0.9307 2.4848 1.3911
C 0.1196 1.7415 0.3449
O 0.4121 0.3627 0.5245
C -0.2278 -0.4567 -0.3354
C -0.0782 -1.7817 -0.3017
C -0.8229 -2.5891 -1.2911
N -0.6209 -3.9316 -1.1961
O -1.5616 -2.1065 -2.1328
H 0.6541 2.1389 2.3856
H 1.9909 2.2831 1.2480
H -0.9475 1.9223 0.4850
H 0.4023 2.0598 -0.6598
H -0.8798 0.0008 -1.0716
H 0.5687 -2.2505 0.4265
H -0.0264 -4.3316 -0.4979
H -1.1087 -4.5298 -1.8359

N#CCCO/C=C\C(N)=O

{"conformer": "1", "shape": "C2-C3-C4-O5 57°; C3-C4-O5-C6 174°; C4-O5-C6-C7 161°; C6-C7-C8-N9 -4°; C7-C8-N9-H17 -175°", "energy_above_the_lowest_kj_per_mol": 0.0}
{"conformer": "2", "shape": "C2-C3-C4-O5 -59°; C3-C4-O5-C6 -81°; C4-O5-C6-C7 154°; C6-C7-C8-N9 0°; C7-C8-N9-H17 -8°", "energy_above_the_lowest_kj_per_mol": 1.0}
{"conformer": "3", "shape": "C2-C3-C4-O5 178°; C3-C4-O5-C6 78°; C4-O5-C6-C7 -163°; C6-C7-C8-N9 0°; C7-C8-N9-H17 -174°", "energy_above_the_lowest_kj_per_mol": 1.4}
{"conformer": "4", "shape": "C2-C3-C4-O5 -179°; C3-C4-O5-C6 -176°; C4-O5-C6-C7 -175°; C6-C7-C8-N9 -1°; C7-C8-N9-H17 2°", "energy_above_the_lowest_kj_per_mol": 2.2}

18
N#CCCO/C=C\C(N)=O conformer 1, 0.0 kJ/mol
N 2.5766 -1.5554 -1.1461
C 2.2666 -0.4535 -1.3047
C 1.8289 0.9314 -1.4799
C 0.3193 1.0386 -1.3732
O -0.0414 0.5170 -0.1057
C -1.3562 0.6556 0.2182
C -1.9610 -0.0716 1.1599
C -1.4077 -1.1752 1.9857
N -0.1424 -1.5852 1.7236
O -2.0918 -1.6765 2.8631
H 2.2990 1.5432 -0.7115
H 2.1589 1.2924 -2.4528
H 0.0163 2.0848 -1.4513
H -0.1668 0.4651 -2.1646
H -1.8858 1.4320 -0.3222
H -2.9927 0.1584 1.3757
H 0.1948 -2.3814 2.2321
H 0.3853 -1.2197 0.9535

18
N#CCCO/C=C\C(N)=O conformer 2, 1.0 kJ/mol
N -0.6099 -3.0277 0.3371
C -0.1091 -2.3880 -0.4847
C 0.5575 -1.5471 -1.4778
C 1.5728 -0.6289 -0.8057
O 0.9428 0.2001 0.1552
C 0.3220 1.2983 -0.3594
C -0.7078 1.9138 0.2256
C -1.4510 1.5323 1.4541
N -1.0584 0.4085 2.1031
O -2.3752 2.2282 1.8418
H -0.1954 -0.9572 -2.0007
H 1.0562 -2.1819 -2.2096
H 2.0759 -0.0190 -1.5587
H 2.3149 -1.2093 -0.2646
H 0.7560 1.6797 -1.2781
H -1.0740 2.8145 -0.2421
H -0.3776 -0.2115 1.7058
H -1.6397 0.0951 2.8585

18
N#CCCO/C=C\C(N)=O conformer 3, 1.4 kJ/mol
N 3.3362 1.6111 -2.8260
C 2.5924 1.3472 -1.9818
C 1.6363 0.9645 -0.9461
C 0.8732 -0.2914 -1.3592
O -0.0271 -0.6772 -0.3332
C -1.1751 0.0520 -0.2804
C -1.9864 0.0897 0.7795
C -1.8234 -0.5689 2.0984
N -0.7071 -1.3205 2.2892
O -2.6610 -0.4110 2.9698
H 2.1678 0.7813 -0.0135
H 0.9432 1.7885 -0.7783
H 0.3320 -0.1245 -2.2923
H 1.5555 -1.1252 -1.4972
H -1.4176 0.5915 -1.1899
H -2.8920 0.6686 0.6872
H -0.6506 -1.8360 3.1480
H -0.0963 -1.5397 1.5255

18
N#CCCO/C=C\C(N)=O conformer 4, 2.2 kJ/mol
N 0.3074 -4.5068 1.6138
C 0.5094 -3.4929 1.0975
C 0.7289 -2.1961 0.4611
C -0.3856 -1.2291 0.8196
O -0.0913 -0.0115 0.1491
C -0.9532 1.0050 0.4268
C -0.9127 2.1993 -0.1701
C 0.0070 2.6806 -1.2289
N 0.9596 1.8173 -1.6669
O -0.1039 3.8108 -1.6726
H 0.7676 -2.3317 -0.6188
H 1.6873 -1.7948 0.7866
H -0.4189 -1.0645 1.8979
H -1.3510 -1.6160 0.4897
H -1.6914 0.7874 1.1895
H -1.6419 2.9301 0.1423
H 1.0194 0.8823 -1.3132
H 1.5636 2.1306 -2.4033

N#CCCO/C=C/CCO

{"conformer": "1", "shape": "C2-C3-C4-O5 -74°; C3-C4-O5-C6 90°; C4-O5-C6-C7 2°; C6-C7-C8-C9 111°; C7-C8-C9-O10 60°; hydrogen bond O10-H···N1 2.11 Å", "energy_above_the_lowest_kj_per_mol": 0.0}
{"conformer": "2", "shape": "C2-C3-C4-O5 66°; C3-C4-O5-C6 -178°; C4-O5-C6-C7 -1°; C6-C7-C8-C9 110°; C7-C8-C9-O10 -63°", "energy_above_the_lowest_kj_per_mol": 0.6}
{"conformer": "3", "shape": "C2-C3-C4-O5 180°; C3-C4-O5-C6 180°; C4-O5-C6-C7 -1°; C6-C7-C8-C9 -115°; C7-C8-C9-O10 -175°", "energy_above_the_lowest_kj_per_mol": 4.2}
{"conformer": "4", "shape": "C2-C3-C4-O5 180°; C3-C4-O5-C6 180°; C4-O5-C6-C7 -1°; C6-C7-C8-C9 -116°; C7-C8-C9-O10 66°", "energy_above_the_lowest_kj_per_mol": 4.9}
{"conformer": "5", "shape": "C2-C3-C4-O5 66°; C3-C4-O5-C6 -179°; C4-O5-C6-C7 0°; C6-C7-C8-C9 116°; C7-C8-C9-O10 174°", "energy_above_the_lowest_kj_per_mol": 6.2}